A distorted molecule: computed positions (Å) and forces (eV/Å, ±0.009); atoms in the order of the SMILES, hydrogens last

# C=Cc1ccc(OP(=O)(OC)OC)cc1

Energy above the relaxed shape: 7.82 eV

28
positions, forces
C 0.20 5.04 -1.26 -0.75 2.13 -2.52
C 0.55 4.37 -0.27 2.37 -4.01 9.47
C 0.21 2.94 0.25 -1.64 -1.11 -3.99
C -0.45 2.15 -0.82 -1.59 -4.64 0.85
C -0.79 0.75 -0.72 3.46 2.48 5.65
C -0.23 0.17 0.79 -4.28 1.05 -9.33
O -0.74 -0.93 1.07 -0.69 -9.56 -0.21
P -0.27 -2.43 -0.03 3.55 9.35 0.68
O -0.90 -2.10 -1.28 -0.05 -1.44 -0.97
O -0.56 -3.49 0.90 -2.76 -6.16 3.60
C -1.98 -4.06 0.99 -1.00 2.11 -1.24
O 1.41 -2.28 0.16 -3.38 -0.22 0.20
C 2.11 -3.05 -0.77 -4.36 -1.16 -4.82
C 0.37 0.83 1.67 3.83 7.06 2.70
C 0.54 2.25 1.40 2.18 2.50 -0.24
H 0.57 6.02 -1.36 0.07 1.01 -0.38
H -0.52 4.64 -1.87 -1.25 -0.58 -2.06
H 1.07 4.81 0.65 0.04 0.12 -1.69
H -0.94 2.37 -1.72 0.20 2.16 -1.03
H -1.34 0.06 -1.36 0.39 0.71 0.20
H -2.52 -3.19 1.53 0.51 -1.51 -1.21
H -2.18 -4.99 1.60 1.42 0.92 -0.84
H -2.26 -4.15 -0.16 0.06 -0.01 2.64
H 1.86 -4.15 -0.78 0.89 0.80 0.94
H 3.11 -2.76 -0.77 1.31 0.16 -0.28
H 1.42 -2.85 -1.98 2.71 -0.08 2.95
H 0.94 0.48 2.49 -0.32 -0.78 0.90
H 1.22 2.92 2.01 -0.94 -1.30 0.04

Bond to hydrogen, length, relaxed length, force on H away from its neighbour:
C1–H16 1.05 1.08 1.00
C1–H17 1.02 1.09 2.33
C2–H18 1.14 1.08 -1.29
C4–H19 1.05 1.08 1.24
C5–H20 1.09 1.08 -0.76
C11–H21 1.16 1.09 -1.94
C11–H22 1.13 1.08 -1.46
C11–H23 1.19 1.09 -2.57
C13–H24 1.13 1.09 -0.99
C13–H25 1.04 1.08 1.30
C13–H26 1.41 1.09 -3.88
C14–H27 1.06 1.08 0.78
C15–H28 1.13 1.09 -1.31